**Bonds broken and formed (computed, isolated molecules, 298.15 K, bond dissociation enthalpies in kJ/mol, machine-learned potential, ±2 kJ/mol)**

Brc1cncnc1 + Cl (hydrogen chloride) → Clc1ncc(Br)cn1 + [H][H] (hydrogen); broken C-H in Brc1cncnc1 459.4, Cl-H in Cl (hydrogen chloride) 431.1; formed C-Cl in Clc1ncc(Br)cn1 391.2, H-H in [H][H] (hydrogen) 435.4; ΔH 890.5 - 826.6 = 63.9 kJ/mol

C#Cc1cnc(C)nc1 + OO (hydrogen peroxide) → Cc1ncc(O)cn1 + C#CO (hydroxyacetylene); broken C-C in C#Cc1cnc(C)nc1 590.1, O-O in OO (hydrogen peroxide) 209.5; formed C-O in Cc1ncc(O)cn1 464.5, C-O in C#CO (hydroxyacetylene) 512.3; ΔH 799.6 - 976.8 = -177.2 kJ/mol

C#Cc1ncc(N)cn1 + ClCl (chlorine) → C#CCl (chloroacetylene) + Nc1cnc(Cl)nc1; broken C-C in C#Cc1ncc(N)cn1 562.4, Cl-Cl in ClCl (chlorine) 242.0; formed C-Cl in C#CCl (chloroacetylene) 458.6, C-Cl in Nc1cnc(Cl)nc1 393.7; ΔH 804.4 - 852.3 = -47.9 kJ/mol

C=Cc1cncnc1 + ClCl (chlorine) → Cl (hydrogen chloride) + C=Cc1cnc(Cl)nc1; broken H-C in C=Cc1cncnc1 457.5, Cl-Cl in ClCl (chlorine) 242.0; formed H-Cl in Cl (hydrogen chloride) 431.1, C-Cl in C=Cc1cnc(Cl)nc1 392.6; ΔH 699.5 - 823.7 = -124.2 kJ/mol